Tautomeric equilibria (calculated, isolated molecules, 298.15 K, ±0.5 kcal/mol)

tautomer A	tautomer B	ΔH (A to B) (kcal/mol)	ΔG (A to B) (kcal/mol)
CC(C)c1nc(C(F)(F)F)cs1	CC(C)=C1NC(C(F)(F)F)=CS1	21.7	20.4
CC(C)c1nc(C(N)=O)cs1	CC(C)c1nc(C(=N)O)cs1	12.5	13.0
CC(C)c1nc(C(N)=O)cs1	CC(C)=C1NC(C(N)=O)=CS1	22.7	21.2
CC(C)c1nc(C(N)=O)cs1	CC(C)=C1NC(C(=N)O)=CS1	35.5	34.7